**Geometry (calculated, isolated molecules, Å, at the energy minimum)**

31
C9H18N2OSi
H 2.922 -0.875 2.246
H -0.447 1.306 -0.539
H 0.568 -2.291 1.332
H -4.929 -0.102 -0.739
H 3.212 -0.950 -2.004
H 1.740 -1.892 -1.746
H 1.877 2.188 -0.600
O -2.634 1.551 -1.932
H -0.582 -0.231 -1.371
H -5.095 1.544 -1.396
C -4.562 0.924 -0.682
H 1.645 -0.261 -2.420
H -4.748 1.277 0.332
C -3.086 0.954 -0.980
H 2.912 -2.256 1.138
H 2.341 2.005 1.095
H 3.528 1.740 -0.184
H -2.353 0.605 0.981
C 0.216 -0.402 0.606
C -0.726 0.260 -0.410
H -1.005 -1.985 1.097
H -2.555 -0.839 0.013
Si 2.039 -0.207 0.028
C -2.193 0.193 -0.021
C 2.481 1.600 0.092
C 3.097 -1.184 1.215
N -0.083 -1.837 0.705
H 4.153 -1.023 0.995
C 0.085 0.279 1.906
C 2.166 -0.890 -1.698
N 0.015 0.799 2.940

Structure: CC(=O)CC[C@](N)(C#N)[Si](C)(C)C